Calculated reaction energies (isolated molecules, 298.15 K, ±3 kJ/mol)

reaction,reaction enthalpy (kJ/mol)
CS(=O)(=O)C(NC(=O)CCl)c1ccccc1 + Cl → CC(=O)NC(c1ccccc1)S(C)(=O)=O + ClCl,109
O=C(CCl)NC(c1ccccc1)[N+](=O)[O-] + Cl → CC(=O)NC(c1ccccc1)[N+](=O)[O-] + ClCl,109
CC(=O)NC(Cl)c1ccccc1 + Cl → CC(=O)NCc1ccccc1 + ClCl,124
CC + CC(OC=O)c1ccccc1 → CC(=O)OC(C)c1ccccc1 + C,-42
CC(=O)OCN(C)C + Cc1ccccc1 → CC(=O)OC(c1ccccc1)N(C)C + C,-22
CC(=O)OC(c1ccc(F)cc1)c1ccccc1Cl + Cl → CC(=O)OC(c1ccccc1)c1ccc(F)cc1 + ClCl,123